Bond dissociation enthalpy by substituent, computed (gas phase, 298.15 K, from a machine-learned potential, ±0.03 eV)

substituent: molecule; product; bond dissociation enthalpy (eV)
- bromo: O=[N+]([O-])c1ccc(C[SiH2]Br)cc1; O=[N+]([O-])c1ccc([CH][SiH2]Br)cc1 + [H]; 3.854
- H: O=[N+]([O-])c1ccc(C[SiH3])cc1; O=[N+]([O-])c1ccc([CH][SiH3])cc1 + [H]; 3.856
- hydroxy: O=[N+]([O-])c1ccc(C[SiH2]O)cc1; O=[N+]([O-])c1ccc([CH][SiH2]O)cc1 + [H]; 3.864
- carbamoyl: NC(=O)[SiH2]Cc1ccc([N+](=O)[O-])cc1; NC(=O)[SiH2][CH]c1ccc([N+](=O)[O-])cc1 + [H]; 3.912
- aminomethyl: NC[SiH2]Cc1ccc([N+](=O)[O-])cc1; NC[SiH2][CH]c1ccc([N+](=O)[O-])cc1 + [H]; 3.920

- amino: CS(=O)(=O)CCCCCN; [CH2]CCCS(C)(=O)=O + [CH2]N; 3.568
- formyl: CS(=O)(=O)CCCCCC=O; [CH2]CCCS(C)(=O)=O + [CH2]C=O; 3.604
- cyclopropyl: CS(=O)(=O)CCCCCC1CC1; [CH2]CCCS(C)(=O)=O + [CH2]C1CC1; 3.734
- carboxy: CS(=O)(=O)CCCCCC(=O)O; [CH2]CCCS(C)(=O)=O + [CH2]C(=O)O; 3.750
- methylsulfonyl: CS(=O)(=O)CCCCCS(C)(=O)=O; [CH2]S(C)(=O)=O + [CH2]CCCS(C)(=O)=O; 4.103

- formyl: O=Cc1cccc(C(=O)OCF)c1; O=Cc1cc[c]c(C(=O)OCF)c1 + [H]; 4.944
- tert-butyl: CC(C)(C)c1cccc(C(=O)OCF)c1; CC(C)(C)c1cc[c]c(C(=O)OCF)c1 + [H]; 4.947
- vinyl: C=Cc1cccc(C(=O)OCF)c1; C=Cc1cc[c]c(C(=O)OCF)c1 + [H]; 4.950
- ethynyl: C#Cc1cccc(C(=O)OCF)c1; C#Cc1cc[c]c(C(=O)OCF)c1 + [H]; 4.954
- hydroxy: O=C(OCF)c1cccc(O)c1; O=C(OCF)c1[c]ccc(O)c1 + [H]; 4.979